## Calculated electron affinities of radicals (isolated molecules, 298.15 K, machine-learned potential, ±0.5 kcal/mol)

| radical | anion | electron affinity (kcal/mol) |
| --- | --- | --- |
| [NH]C(=O)N1CCC(Cl)C1 | [NH-]C(=O)N1CCC(Cl)C1 | 63.5 |